## Conformers of NCCOC(=O)OC[SiH3] (computed, gas phase, atoms numbered as in the SMILES, hydrogens last, from a machine-learned potential, ±0.1 kcal/mol)

conformer: shape | energy above the lowest (kcal/mol)
1: H10-N1-C2-C3 178°; N1-C2-C3-O4 65°; C2-C3-O4-C5 180°; C3-O4-C5-O6 -1°; O4-C5-O7-C8 180° | 0.00
2: H10-N1-C2-C3 179°; N1-C2-C3-O4 -64°; C2-C3-O4-C5 -85°; C3-O4-C5-O6 -2°; O4-C5-O7-C8 -180° | 0.34
3: H10-N1-C2-C3 -64°; N1-C2-C3-O4 64°; C2-C3-O4-C5 -180°; C3-O4-C5-O6 -2°; O4-C5-O7-C8 -179° | 0.45
4: H10-N1-C2-C3 56°; N1-C2-C3-O4 -62°; C2-C3-O4-C5 -180°; C3-O4-C5-O6 1°; O4-C5-O7-C8 180° | 0.65
5: H10-N1-C2-C3 179°; N1-C2-C3-O4 -63°; C2-C3-O4-C5 -86°; C3-O4-C5-O6 -2°; O4-C5-O7-C8 -179° | 0.73